Calculated bond lengths and angles (isolated molecules, atoms numbered as in the SMILES, hydrogens last)

COC(=O)CC(=O)O/N=C\[N+](=O)[O-]

bond: length (Å)
C1-O2: 1.436
O2-C3: 1.337
C3=O4: 1.201
C3-C5: 1.513
C5-C6: 1.506
C6=O7: 1.186
C6-O8: 1.385
O8-N9: 1.392
N9=C10: 1.265
C10-N11: 1.473
N11=O12: 1.217
N11-O13: 1.219

angle: value (degrees)
C1-O2-C3: 114.6
O2-C3-O4: 124.8
O2-C3-C5: 110.3
O4-C3-C5: 124.9
C3-C5-C6: 112.5
C5-C6-O7: 127.7
C5-C6-O8: 107.7
O7-C6-O8: 124.6
C6-O8-N9: 112.5
O8-N9-C10: 110.5
N9-C10-N11: 124.3
C10-N11-O12: 117.7
C10-N11-O13: 115.2
O12-N11-O13: 127.1

C=C[C@H](C[C@@H](C=C)[Si](C)(C)C)C(=O)O

bond: length (Å)
C1=C2: 1.332
C2-C3: 1.497
C3-C4: 1.547
C4-C5: 1.532
C5-C6: 1.496
C6=C7: 1.334
C5-Si8: 1.896
Si8-C9: 1.870
Si8-C10: 1.870
Si8-C11: 1.866
C3-C12: 1.507
C12=O13: 1.204
C12-O14: 1.350

angle: value (degrees)
C1-C2-C3: 123.5
C2-C3-C4: 111.5
C2-C3-C12: 110.7
C4-C3-C12: 107.2
C3-C4-C5: 112.7
C4-C5-C6: 111.3
C4-C5-Si8: 111.7
C6-C5-Si8: 110.2
C5-C6-C7: 125.5
C5-Si8-C9: 109.1
C5-Si8-C10: 109.5
C5-Si8-C11: 108.7
C9-Si8-C10: 109.8
C9-Si8-C11: 109.7

C=C[C@@H](C[C@@H](C=C)C(=O)O)[Si](C)(C)C

bond: length (Å)
C1=C2: 1.334
C2-C3: 1.495
C3-C4: 1.535
C4-C5: 1.531
C5-C6: 1.504
C6=C7: 1.331
C5-C8: 1.513
C8=O9: 1.205
C8-O10: 1.346
C3-Si11: 1.896
Si11-C12: 1.870
Si11-C13: 1.866
Si11-C14: 1.869

angle: value (degrees)
C1-C2-C3: 125.6
C2-C3-C4: 111.4
C2-C3-Si11: 110.6
C4-C3-Si11: 111.6
C3-C4-C5: 113.2
C4-C5-C6: 111.1
C4-C5-C8: 109.7
C6-C5-C8: 108.1
C5-C6-C7: 123.8
C5-C8-O9: 125.1
C5-C8-O10: 112.3
O9-C8-O10: 122.5
C3-Si11-C12: 109.5
C3-Si11-C13: 108.5